**Conformers, calculated (isolated molecules, atoms numbered as in the SMILES, hydrogens last, machine-learned potential, ±0.004 eV)**

Cc1coc(CO)n1:

conformer: shape | energy above the lowest (eV)
1: O4-C5-C6-O7 -179°; C5-C6-O7-H15 -2°; hydrogen bond O7-H···N8 2.14 Å | 0.000
2: O4-C5-C6-O7 -56°; C5-C6-O7-H15 59° | 0.068
3: O4-C5-C6-O7 -67°; C5-C6-O7-H15 172° | 0.127

15
Cc1coc(CO)n1 conformer 1, 0.000 eV
C 0.646 -1.363 2.039
C 0.064 -0.850 0.773
C -0.820 -1.422 -0.069
O -1.058 -0.555 -1.110
C -0.286 0.509 -0.826
C -0.282 1.675 -1.753
O 0.599 2.666 -1.289
N 0.399 0.408 0.261
H 0.286 -2.368 2.247
H 1.732 -1.388 1.976
H 0.377 -0.717 2.874
H -1.341 -2.360 -0.092
H -1.297 2.074 -1.830
H 0.018 1.341 -2.748
H 0.963 2.348 -0.455

15
Cc1coc(CO)n1 conformer 2, 0.068 eV
C -1.766 1.903 -0.696
C -0.724 0.995 -0.152
C 0.271 1.244 0.725
O 0.977 0.085 0.923
C 0.356 -0.817 0.126
C 0.905 -2.201 0.131
O 2.281 -2.236 -0.196
N -0.649 -0.347 -0.531
H -2.759 1.541 -0.437
H -1.701 1.947 -1.782
H -1.647 2.908 -0.299
H 0.604 2.113 1.259
H 0.723 -2.662 1.106
H 0.378 -2.771 -0.626
H 2.753 -1.704 0.449

15
Cc1coc(CO)n1 conformer 3, 0.127 eV
C 2.277 0.154 1.481
C 0.906 0.060 0.918
C -0.264 -0.225 1.528
O -1.263 -0.197 0.593
C -0.625 0.102 -0.559
C -1.440 0.223 -1.792
O -1.965 -1.056 -2.111
N 0.651 0.268 -0.437
H 2.265 -0.025 2.554
H 2.931 -0.581 1.014
H 2.699 1.140 1.296
H -0.550 -0.456 2.536
H -0.784 0.601 -2.576
H -2.246 0.941 -1.619
H -2.592 -0.949 -2.828

O=C(Oc1ncncn1)[C@]1(O)COc2nsnc21:

1: O1-C2-O3-C4 -10°; C2-O3-C4-N5 118°; O1-C2-C10-O11 -9°; C2-C10-O11-H21 19°; hydrogen bond O11-H···O1 2.12 Å | 0.000
2: O1-C2-O3-C4 2°; C2-O3-C4-N5 -95°; O1-C2-C10-O11 -7°; C2-C10-O11-H21 16°; hydrogen bond O11-H···O1 2.10 Å | 0.002
3: O1-C2-O3-C4 -8°; C2-O3-C4-N5 -66°; O1-C2-C10-O11 148°; C2-C10-O11-H21 59° | 0.065
4: O1-C2-O3-C4 -125°; C2-O3-C4-N5 -164°; O1-C2-C10-O11 -172°; C2-C10-O11-H21 79° | 0.092

CS(=O)(=O)[C@H]1CCC[C@H]2CCCC[C@H]21:

1: C1-S2-C5-C6 74°; S2 on C5 equatorial; C10 on C9 equatorial; C13 on C14 axial; C8 on C9 axial; C5 on C14 equatorial | 0.000
2: C1-S2-C5-C6 -176°; S2 on C5 equatorial; C10 on C9 equatorial; C13 on C14 axial; C8 on C9 axial; C5 on C14 equatorial | 0.024
3: C1-S2-C5-C6 72° | 0.250
4: C1-S2-C5-C6 -178° | 0.276
5: C1-S2-C5-C6 -48° | 0.279

CS(=O)(=O)[C@H]1CCC[C@@H]2CCCC[C@@H]21:

1: C1-S2-C5-C6 163°; S2 on C5 axial; C10 on C9 equatorial; C13 on C14 axial; C8 on C9 axial; C5 on C14 equatorial | 0.000
2: C1-S2-C5-C6 168° | 0.141
3: C1-S2-C5-C6 63° | 0.155
4: C1-S2-C5-C6 50° | 0.208
5: C1-S2-C5-C6 160° | 0.236